Effects of one substituent, computed (isolated molecules, 298.15 K, machine-learned potential, ±2 kJ/mol)

**Bond dissociation enthalpy**

substituent    molecule         product                  bond dissociation enthalpy (kJ/mol)
dimethylamino  CN(C)c1cscc1N    CN(C)c1[c]scc1N + [H]    493
acetoxy        CC(=O)Oc1cscc1N  CC(=O)Oc1[c]scc1N + [H]  496
methyl         Cc1cscc1N        Cc1[c]scc1N + [H]        492
methylthio     CSc1cscc1N       CSc1[c]scc1N + [H]       496
ethyl          CCc1cscc1N       CCc1[c]scc1N + [H]       491

**Deprotonation enthalpy**

substituent  molecule                     product                         deprotonation enthalpy (kJ/mol)
methyl       CCNC(=O)C(N)Oc1ccccc1        CCNC(=O)[C-](N)Oc1ccccc1        1552
acetamido    CC(=O)NCNC(=O)C(N)Oc1ccccc1  CC(=O)NCNC(=O)[C-](N)Oc1ccccc1  1512
cyclobutyl   NC(Oc1ccccc1)C(=O)NCC1CCC1   N[C-](Oc1ccccc1)C(=O)NCC1CCC1   1556
H            CNC(=O)C(N)Oc1ccccc1         CNC(=O)[C-](N)Oc1ccccc1         1557
carbamoyl    NC(=O)CNC(=O)C(N)Oc1ccccc1   NC(=O)CNC(=O)[C-](N)Oc1ccccc1   1501

substituent  molecule                             product                                 deprotonation enthalpy (kJ/mol)
isopropyl    CC(C)C(NC(=O)c1ccccc1)[N+](=O)[O-]   CC(C)[C-](NC(=O)c1ccccc1)[N+](=O)[O-]   1443
fluoro       O=C(NC(F)[N+](=O)[O-])c1ccccc1       O=C(N[C-](F)[N+](=O)[O-])c1ccccc1       1461
cyano        N#CC(NC(=O)c1ccccc1)[N+](=O)[O-]     N#C[C-](NC(=O)c1ccccc1)[N+](=O)[O-]     1345
chloro       O=C(NC(Cl)[N+](=O)[O-])c1ccccc1      O=C(N[C-](Cl)[N+](=O)[O-])c1ccccc1      1422
acetyl       CC(=O)C(NC(=O)c1ccccc1)[N+](=O)[O-]  CC(=O)[C-](NC(=O)c1ccccc1)[N+](=O)[O-]  1373